Proton affinities, calculated (gas phase, 298.15 K, from a machine-learned potential, ±2 kJ/mol)

CC(C)c1c[nH]c2cc(O)ccc12

{"ion_formed": "CC(C)c1c[nH]c2cc([OH2+])ccc12", "atom": "O", "proton_affinity_kj_per_mol": 781.7}

O=C1CC(CO)CCN1S

{"ion_formed": "OCC1CCN(S)C(=[OH+])C1", "atom": "O", "proton_affinity_kj_per_mol": 930.5}